# Calculated geometry of C=C(C)[C@@H](COC(C)=O)N=O, C7H11NO3 (isolated molecules, Å, at the energy minimum)

22
C=C(C)[C@@H](COC(C)=O)N=O C7H11NO3
C 0.93 -2.51 1.18
C 0.38 -1.96 0.10
C 0.36 -2.64 -1.24
C -0.27 -0.60 0.20
C 0.28 0.39 -0.81
O -0.33 1.67 -0.65
C 0.17 2.42 0.35
C -0.61 3.70 0.49
O 1.09 2.08 1.04
N -1.73 -0.75 -0.12
O -2.45 -0.24 0.71
H 0.92 -2.00 2.13
H 1.40 -3.48 1.13
H 0.76 -3.64 -1.16
H -0.65 -2.69 -1.64
H 0.97 -2.09 -1.97
H -0.18 -0.20 1.21
H 0.04 0.08 -1.83
H 1.36 0.46 -0.69
H -1.57 3.46 0.94
H -0.07 4.38 1.13
H -0.80 4.14 -0.48

Rotational constants (GHz): 1.837, 0.670, 0.602